Computed proton affinities (gas phase, 298.15 K, from a machine-learned potential, ±0.02 eV)

CC(=O)c1cscc1C(C)C:

{"ion_formed": "CC(=[OH+])c1cscc1C(C)C", "atom": "O", "proton_affinity_ev": 9.070}

FC(F)(F)c1nc2ccc(S)cc2[nH]1:

{"ion_formed": "FC(F)(F)c1[nH]c2cc(S)ccc2[nH+]1", "atom": "N", "proton_affinity_ev": 9.411}
{"ion_formed": "FC(F)(F)c1nc2ccc([SH2+])cc2[nH]1", "atom": "S", "proton_affinity_ev": 8.123}

C(=C(Oc1ccccc1)C1CC1)C1CC1:

{"ion_formed": "C(=C([OH+]c1ccccc1)C1CC1)C1CC1", "atom": "O", "proton_affinity_ev": 8.528}

C#CC1CCCC1O:

{"ion_formed": "C#CC1CCCC1[OH2+]", "atom": "O", "proton_affinity_ev": 8.437}

Cc1ccc(CN(C)C=O)cc1:

{"ion_formed": "Cc1ccc(CN(C)C=[OH+])cc1", "atom": "O", "proton_affinity_ev": 9.395}

CC(=O)NCCc1cccc(N)c1:

{"ion_formed": "CC(=[OH+])NCCc1cccc(N)c1", "atom": "O", "proton_affinity_ev": 9.690}
{"ion_formed": "CC(=O)NCCc1cccc([NH3+])c1", "atom": "N", "proton_affinity_ev": 9.635}

COCC(=O)C(=O)C(C)=O:

{"ion_formed": "COCC(=[OH+])C(=O)C(C)=O", "atom": "O", "proton_affinity_ev": 8.352}
{"ion_formed": "C[OH+]CC(=O)C(=O)C(C)=O", "atom": "O", "proton_affinity_ev": 8.334}
{"ion_formed": "COCC(=O)C(=O)C(C)=[OH+]", "atom": "O", "proton_affinity_ev": 8.306}
{"ion_formed": "COCC(=O)C(=[OH+])C(C)=O", "atom": "O", "proton_affinity_ev": 8.167}